## Tautomers (computed, gas phase, 298.15 K, machine-learned potential, ±2 kJ/mol)

tautomer A	tautomer B	ΔH (A to B) (kJ/mol)	ΔG (A to B) (kJ/mol)	B at equilibrium (%)
N=C(O)C1C=NC(C(F)(F)F)=N1	NC(=O)c1c[nH]c(C(F)(F)F)n1	-149	-150	>99
NC(=O)C1C=NC(C(F)(F)F)=N1	NC(=O)c1c[nH]c(C(F)(F)F)n1	-91	-91	>99
N=C(O)c1c[nH]c(C(F)(F)F)n1	NC(=O)c1c[nH]c(C(F)(F)F)n1	-54	-56	>99
NC(O)=C1C=NC(C(F)(F)F)=N1	NC(=O)c1c[nH]c(C(F)(F)F)n1	-78	-79	>99